## Bond strengths (computed, gas phase, 298.15 K, machine-learned potential, ±0.5 kcal/mol)

### CNC(=O)Cc1ccc(F)cc1

bond	radicals formed	bond dissociation enthalpy (kcal/mol)
C-N	[CH3] + [NH]C(=O)Cc1ccc(F)cc1	95.6
C-N	C[NH] + O=[C]Cc1ccc(F)cc1	97.7
C-C	CN[C]=O + [CH2]c1ccc(F)cc1	76.1
C-C	[CH2]C(=O)NC + Fc1cc[c]cc1	100.6
C-F	CNC(=O)Cc1cc[c]cc1 + [F]	126.3
C-H	[CH2]NC(=O)Cc1ccc(F)cc1 + [H]	93.5
N-H	C[N]C(=O)Cc1ccc(F)cc1 + [H]	107.5
C-H	CNC(=O)[CH]c1ccc(F)cc1 + [H]	85.6
C-H	CNC(=O)Cc1[c]cc(F)cc1 + [H]	113.2
C-H	CNC(=O)Cc1c[c]c(F)cc1 + [H]	115.2

### C=CC(C#N)CC(C=C)C=O

bond	radicals formed	bond dissociation enthalpy (kcal/mol)
C-C	[CH]=C + C=CC(C=O)C[CH]C#N	91.8
C-C	C=C[CH]CC(C=C)C=O + [C]#N	105.9
C-C	C=C[CH]C#N + [CH2]C(C=C)C=O	71.1
C-C	[CH2]C(C#N)C=C + C=C[CH]C=O	71.4
C-C	C=CC(C#N)C[CH]C=O + [CH]=C	90.6
C-C	C=C[CH]CC(C#N)C=C + [CH]=O	68.9
C-H	[CH]=CC(C#N)CC(C=C)C=O + [H]	111.8
C-H	C=[C]C(C#N)CC(C=C)C=O + [H]	109.4
C-H	C=C[C](C#N)CC(C=C)C=O + [H]	80.3
C-H	C=CC(C#N)[CH]C(C=C)C=O + [H]	101.3
C-H	C=C[C](C=O)CC(C#N)C=C + [H]	80.6
C-H	C=[C]C(C=O)CC(C#N)C=C + [H]	108.6
C-H	[CH]=CC(C=O)CC(C#N)C=C + [H]	111.6
C-H	C=CC([C]=O)CC(C#N)C=C + [H]	90.3

### C#CC(O)n1nnc(C(N)=O)n1

bond	radicals formed	bond dissociation enthalpy (kcal/mol)
C-C	[C]#C + NC(=O)c1nnn([CH]O)n1	111.1
C-O	C#C[CH]n1nnc(C(N)=O)n1 + [OH]	80.8
C-N	C#C[CH]O + NC(=O)C1=N[N]N=N1	86.2
C-C	C#CC(O)n1n[c]nn1 + N[C]=O	108.6
C-N	C#CC(O)n1nnc([C]=O)n1 + [NH2]	104.0
C-H	[C]#CC(O)n1nnc(C(N)=O)n1 + [H]	134.3
C-H	C#C[C](O)n1nnc(C(N)=O)n1 + [H]	82.2
O-H	C#CC([O])n1nnc(C(N)=O)n1 + [H]	111.6
N-H	C#CC(O)n1nnc(C([NH])=O)n1 + [H]	116.3

### CC(=O)C=CN(C)CS(C)=O

bond	radicals formed	bond dissociation enthalpy (kcal/mol)
C-C	[CH3] + CN(C=C[C]=O)CS(C)=O	84.2
C-C	C[C]=O + [CH]=CN(C)CS(C)=O	102.5
C-N	[CH]=CC(C)=O + C[N]CS(C)=O	99.0
C-N	CC(=O)C=C[N]CS(C)=O + [CH3]	72.5
C-N	C[N]C=CC(C)=O + [CH2]S(C)=O	72.4
C-S	[CH2]N(C)C=CC(C)=O + C[S]=O	44.9
C-S	CC(=O)C=CN(C)C[S]=O + [CH3]	56.1
C-H	[CH2]C(=O)C=CN(C)CS(C)=O + [H]	96.2
C-H	CC(=O)[C]=CN(C)CS(C)=O + [H]	113.2
C-H	CC(=O)C=[C]N(C)CS(C)=O + [H]	106.3
C-H	[CH2]N(C=CC(C)=O)CS(C)=O + [H]	94.2
C-H	CC(=O)C=CN(C)[CH]S(C)=O + [H]	92.4
C-H	[CH2]S(=O)CN(C)C=CC(C)=O + [H]	100.4

### CS(=O)(=O)CSSCB(O)O

bond	radicals formed	bond dissociation enthalpy (kcal/mol)
C-S	[CH3] + O=[S](=O)CSSCB(O)O	73.0
C-S	C[S](=O)=O + [CH2]SSCB(O)O	67.7
C-S	[CH2]S(C)(=O)=O + OB(O)CS[S]	61.7
S-S	CS(=O)(=O)C[S] + OB(O)C[S]	68.2
C-S	CS(=O)(=O)CS[S] + [CH2]B(O)O	60.8
C-B	[CH2]SSCS(C)(=O)=O + O[B]O	102.3
B-O	CS(=O)(=O)CSSC[B]O + [OH]	151.3
C-H	[CH2]S(=O)(=O)CSSCB(O)O + [H]	105.0
C-H	CS(=O)(=O)[CH]SSCB(O)O + [H]	95.4
C-H	CS(=O)(=O)CSS[CH]B(O)O + [H]	92.0
O-H	CS(=O)(=O)CSSCB([O])O + [H]	116.7

### CC(C)C(NO)C1CCC(OC(F)(F)F)(S(N)(=O)=O)S1

bond	radicals formed	bond dissociation enthalpy (kcal/mol)
C-C	[CH3] + C[CH]C(NO)C1CCC(OC(F)(F)F)(S(N)(=O)=O)S1	90.7
C-C	C[CH]C + NS(=O)(=O)C1(OC(F)(F)F)CCC([CH]NO)S1	84.3
C-N	CC(C)[CH]C1CCC(OC(F)(F)F)(S(N)(=O)=O)S1 + [NH]O	70.8
N-O	CC(C)C([NH])C1CCC(OC(F)(F)F)(S(N)(=O)=O)S1 + [OH]	65.5
C-C	CC(C)[CH]NO + NS(=O)(=O)C1(OC(F)(F)F)CC[CH]S1	81.9
C-O	CC(C)C(NO)C1CC[C](S(N)(=O)=O)S1 + [O]C(F)(F)F	85.9
C-O	CC(C)C(NO)C1CCC([O])(S(N)(=O)=O)S1 + F[C](F)F	94.1
C-F	CC(C)C(NO)C1CCC(O[C](F)F)(S(N)(=O)=O)S1 + [F]	124.9
C-S	CC(C)C(NO)C1CC[C](OC(F)(F)F)S1 + N[S](=O)=O	65.2
N-S	CC(C)C(NO)C1CCC(OC(F)(F)F)([S](=O)=O)S1 + [NH2]	80.5
C-H	[CH2]C(C)C(NO)C1CCC(OC(F)(F)F)(S(N)(=O)=O)S1 + [H]	104.7
C-H	C[C](C)C(NO)C1CCC(OC(F)(F)F)(S(N)(=O)=O)S1 + [H]	98.8
C-H	CC(C)[C](NO)C1CCC(OC(F)(F)F)(S(N)(=O)=O)S1 + [H]	94.9
N-H	CC(C)C([N]O)C1CCC(OC(F)(F)F)(S(N)(=O)=O)S1 + [H]	83.8
O-H	CC(C)C(N[O])C1CCC(OC(F)(F)F)(S(N)(=O)=O)S1 + [H]	77.9
C-H	CC(C)C(NO)[C]1CCC(OC(F)(F)F)(S(N)(=O)=O)S1 + [H]	93.6
C-H	CC(C)C(NO)C1[CH]CC(OC(F)(F)F)(S(N)(=O)=O)S1 + [H]	102.5
C-H	CC(C)C(NO)C1C[CH]C(OC(F)(F)F)(S(N)(=O)=O)S1 + [H]	103.4
N-H	CC(C)C(NO)C1CCC(OC(F)(F)F)(S([NH])(=O)=O)S1 + [H]	112.3

### CC(C)(C)c1ccnc(F)c1

bond	radicals formed	bond dissociation enthalpy (kcal/mol)
C-C	[CH3] + C[C](C)c1ccnc(F)c1	76.3
C-C	C[C](C)C + Fc1c[c]ccn1	99.9
C-F	CC(C)(C)c1c[c]ncc1 + [F]	126.6
C-H	[CH2]C(C)(C)c1ccnc(F)c1 + [H]	102.5
C-H	CC(C)(C)c1[c]cnc(F)c1 + [H]	113.6
C-H	CC(C)(C)c1c[c]nc(F)c1 + [H]	108.7
C-H	CC(C)(C)c1[c]c(F)ncc1 + [H]	113.9

### O=Cc1coc([N+](=O)[O-])n1

bond	radicals formed	bond dissociation enthalpy (kcal/mol)
C-C	[CH]=O + O=[N+]([O-])c1n[c]co1	103.6
C-H	O=[C]c1coc([N+](=O)[O-])n1 + [H]	93.0
C-H	O=Cc1[c]oc([N+](=O)[O-])n1 + [H]	123.3
C-N	O=Cc1co[c]n1 + O=[N+][O-]	67.3